A distorted molecule, calculated positions (bohr), relaxed positions (bohr), forces (hartree/bohr, ±0.00018) and work on the way back, half of force times distance (hartree). Atoms in the order of the SMILES, hydrogens last

**N[C@@H](O)/C=C\C(=O)[N+](=O)[O-]**

atom x y z x0 y0 z0 Fx Fy Fz work
N1 -3.567 4.048 0.560 -3.402 3.925 0.526 -0.0321 -0.0005 -0.0913 -0.0011
C2 -2.432 1.789 0.546 -2.088 1.582 0.803 0.1079 -0.1126 0.1228 0.0460
O3 -4.248 -0.428 1.251 -3.813 -0.447 1.182 0.0735 -0.0494 0.0067 0.0162
C4 -0.692 0.971 -1.619 -0.550 1.129 -1.557 0.0381 -0.0017 -0.0335 0.0015
C5 1.683 -0.556 -2.031 1.410 -0.463 -1.794 -0.2994 0.1435 0.3040 0.0836
C6 2.104 -1.833 0.081 2.221 -2.046 0.304 0.3169 -0.0110 -0.3708 -0.0216
O7 1.161 -1.943 1.736 1.173 -2.533 2.236 -0.2718 -0.0543 0.4926 0.1375
N8 5.003 -3.237 -0.065 4.861 -3.304 -0.092 -0.0949 0.0011 0.0331 0.0063
O9 5.038 -4.904 1.611 5.553 -4.734 1.554 0.0439 0.0143 -0.0367 0.0136
O10 6.093 -2.623 -1.967 6.011 -2.735 -2.010 0.0465 -0.0240 -0.0022 -0.0005
H11 -4.647 3.601 -1.210 -4.715 3.775 -0.858 -0.0068 0.0474 0.0608 0.0151
H12 -4.219 4.456 2.335 -4.329 4.344 2.142 -0.0166 -0.0016 -0.0233 0.0033
H13 -0.988 1.843 2.291 -0.835 1.734 2.434 -0.0291 -0.0058 -0.0288 -0.0040
H14 -2.938 -2.217 1.824 -2.859 -1.842 1.858 -0.0581 0.0885 -0.0278 0.0138
H15 -1.406 2.216 -3.061 -1.089 2.229 -3.197 0.0131 -0.0039 -0.0287 0.0040
H16 2.294 -0.686 -3.438 2.451 -0.617 -3.535 0.1690 -0.0300 -0.3767 0.0305

Sum of the work: 0.3441 hartree. Energy above the relaxed shape: 0.3253 hartree